# Computed molecules in contact (isolated molecules, best geometry found, against the relaxed molecules far apart, ±0.1 kcal/mol)

pair: binding energy (kcal/mol); closest contact
- C=C(C)[C@@H]1CN1 with methane (C): 0.9; H···H 2.59 Å
- carbon dioxide (O=C=O) with sulfur dioxide (O=S=O): 1.9; C···O 3.09 Å
- ethanol (CCO) with butane (CCCC): 2.4; H···H 2.38 Å
- NC(=O)/C=C/P with ethylene (C=C): 3.8; H···H 2.55 Å
- COC[C@@H](F)Br with dimethyl sulfide (CSC): 3.9; O···H 2.45 Å
- O=C(O)CCS with fluorobenzene (Fc1ccccc1): 4.1; H···F 2.53 Å
- chloroform (ClC(Cl)Cl) with fluorobenzene (Fc1ccccc1): 5.0; H···C 2.60 Å
- [C-]#[N+]C[C@@H]1CO1 with N-methylacetamide (CNC(C)=O): 7.0; H···O 2.23 Å
- O/N=C/[SiH3] with methyl formate (COC=O): 8.5; H···O 1.85 Å
- hydrosulfide ([SH-]) with toluene (Cc1ccccc1): 8.9; S···H 2.68 Å
- CSNC(N)=O with dimethylamine (CNC): 10.1; H···N 1.88 Å
- methoxide (C[O-]) with methyl formate (COC=O): 21.3; O···H 1.86 Å